**Deprotonation enthalpy by substituent (calculated, isolated molecules, 298.15 K, ±2 kJ/mol)**

substituent	molecule	product	deprotonation enthalpy (kJ/mol)
cyano	N#CCC(N)C#N	N#CCC([NH-])C#N	1527.4
hydroxymethyl	N#CCC(N)CO	N#CCC([NH-])CO	1554.2
2-thienyl	N#CCC(N)c1cccs1	N#CCC([NH-])c1cccs1	1564.0
fluoromethyl	N#CCC(N)CF	N#CCC([NH-])CF	1570.8
2-furyl	N#CCC(N)c1ccco1	N#CCC([NH-])c1ccco1	1575.5
methoxymethyl	COCC(N)CC#N	COCC([NH-])CC#N	1593.9
methyl	CC(N)CC#N	CC([NH-])CC#N	1597.4
H	N#CCCN	N#CCC[NH-]	1602.2

substituent	molecule	product	deprotonation enthalpy (kJ/mol)
nitro	CC(C)(Cc1ccccc1)C[N+](=O)[O-]	CC(C)([CH-][N+](=O)[O-])Cc1ccccc1	1467.7
formyl	CC(C)(CC=O)Cc1ccccc1	CC(C)([CH-]C=O)Cc1ccccc1	1492.0
acetyl	CC(=O)CC(C)(C)Cc1ccccc1	CC(=O)[CH-]C(C)(C)Cc1ccccc1	1502.0
carboxy	CC(C)(CC(=O)O)Cc1ccccc1	CC(C)([CH-]C(=O)O)Cc1ccccc1	1514.9
methylsulfonyl	CC(C)(Cc1ccccc1)CS(C)(=O)=O	CC(C)([CH-]S(C)(=O)=O)Cc1ccccc1	1520.5
methoxycarbonyl	COC(=O)CC(C)(C)Cc1ccccc1	COC(=O)[CH-]C(C)(C)Cc1ccccc1	1528.4
carbamoyl	CC(C)(CC(N)=O)Cc1ccccc1	CC(C)([CH-]C(N)=O)Cc1ccccc1	1538.4
cyano	CC(C)(CC#N)Cc1ccccc1	CC(C)([CH-]C#N)Cc1ccccc1	1546.1